A relaxed molecule, calculated positions (Å). Atoms in the order of the SMILES, hydrogens last

C#CC[C@@](O)(C#C)OC:

C1: at (-0.05, -0.02, -3.30)
C2: at (-0.22, -0.55, -2.23)
C3: at (-0.47, -1.12, -0.91)
C4: at (-0.28, -0.06, 0.19)
O5: at (-1.03, 1.09, -0.08)
C6: at (-0.76, -0.60, 1.48)
C7: at (-1.13, -1.08, 2.52)
O8: at (1.10, 0.20, 0.22)
C9: at (1.49, 1.15, 1.19)
H10: at (0.11, 0.42, -4.25)
H11: at (0.21, -1.95, -0.71)
H12: at (-1.49, -1.49, -0.85)
H13: at (-0.84, 1.33, -1.00)
H14: at (-1.46, -1.49, 3.44)
H15: at (2.56, 1.27, 1.09)
H16: at (1.26, 0.80, 2.20)
H17: at (1.00, 2.11, 1.02)

Angles: C1–C2–C3 177°, C2–C3–C4 111°, C3–C4–O5 111°, C3–C4–C6 109°, C3–C4–O8 105°, O5–C4–C6 107°, O5–C4–O8 112°, C6–C4–O8 112°, C4–C6–C7 178°, C4–O8–C9 114°